# Electron affinities of radicals (calculated, isolated molecules, 298.15 K, ±0.02 eV)

| radical | anion | electron affinity (eV) |
| --- | --- | --- |
| CN(C)[C](N)C(=O)NCCO | CN(C)[C-](N)C(=O)NCCO | 1.048 |
| CN(C)C([NH])C(=O)NCCO | CN(C)C([NH-])C(=O)NCCO | 1.943 |
| CN(C)C(N)C(=O)[N]CCO | CN(C)C(N)C(=O)[N-]CCO | 3.284 |
| CN(C)C(N)C(=O)NCC[O] | CN(C)C(N)C(=O)NCC[O-] | 2.467 |
| CC([S])CCc1ccccc1 | CC([S-])CCc1ccccc1 | 2.304 |
| [CH2]C(=O)OC(C)C(C)(C)C | [CH2-]C(=O)OC(C)C(C)(C)C | 1.797 |
| COC(=O)C=CC([O])=O | COC(=O)C=CC(=O)[O-] | 3.791 |
| C=CCCC([O])(OC)c1ccc(OC)cc1 | C=CCCC([O-])(OC)c1ccc(OC)cc1 | 2.821 |
| [CH2]C(=O)NC(Br)CCO | [CH2-]C(=O)NC(Br)CCO | 2.385 |
| CC(=O)[N]C(Br)CCO | CC(=O)[N-]C(Br)CCO | 3.615 |
| C=C[C](OC=CC(=C)C)S(C)(=O)=O | C=C[C-](OC=CC(=C)C)S(C)(=O)=O | 2.173 |
| [CH2]S(=O)(=O)C(C=C)OC=CC(=C)C | C=CC(OC=CC(=C)C)S([CH2-])(=O)=O | 2.685 |
| [O]CC=CC=CC1CO1 | [O-]CC=CC=CC1CO1 | 2.207 |
| CN(C)c1cc(C[NH])on1 | CN(C)c1cc(C[NH-])on1 | 1.234 |